**Computed acidities (isolated molecules, 298.15 K, ±0.5 kcal/mol)**

COCC(C)(C)CO

ion formed: atom; deprotonation enthalpy (kcal/mol)
COCC(C)(C)C[O-]: O; 373.4

CC(=O)CNC(=O)NCCl

CC(=O)C[N-]C(=O)NCCl: N; 342.4
CC(=O)[CH-]NC(=O)NCCl: C; 343.2
[CH2-]C(=O)CNC(=O)NCCl: C; 345.8

CC1CN(O)CCO1

CC1CN([O-])CCO1: O; 372.1

CC(C(=O)O)c1cc(Cl)c(S(N)(=O)=O)c(S(C)(=O)=O)c1

CC(C(=O)[O-])c1cc(Cl)c(S(N)(=O)=O)c(S(C)(=O)=O)c1: O; 327.4
C[C-](C(=O)O)c1cc(Cl)c(S(N)(=O)=O)c(S(C)(=O)=O)c1: C; 328.5
CC(C(=O)O)c1cc(Cl)c(S([NH-])(=O)=O)c(S(C)(=O)=O)c1: N; 332.3
[CH2-]S(=O)(=O)c1cc(C(C)C(=O)O)cc(Cl)c1S(N)(=O)=O: C; 351.7